Calculated positions (Å) and forces (eV/Å, ±0.009), distorted molecules. Atoms in the order of the SMILES, hydrogens last

CCNC(=S)Nc1ccc(Cl)cc1:

Energy above the relaxed shape: 0.295 eV

24
positions, forces
C 2.524 -2.372 -1.177 0.007 -0.011 -0.019
C 1.109 -2.603 -0.677 -0.008 0.001 -0.001
N 0.530 -1.418 -0.065 -0.003 -0.014 0.014
C 0.748 -1.063 1.213 0.015 -0.005 -0.015
S 1.634 -1.963 2.301 -0.001 -0.002 0.003
N 0.195 0.124 1.613 -0.008 0.048 0.001
C -0.616 1.001 0.866 -0.150 0.194 -0.146
C -1.751 0.544 0.195 -0.007 -0.019 0.022
C -2.548 1.430 -0.519 0.214 0.146 0.109
C -2.224 2.780 -0.537 1.085 1.291 0.530
Cl -3.221 3.886 -1.416 -0.186 -0.006 -0.125
C -1.095 3.338 0.147 -1.513 -6.956 0.152
C -0.306 2.361 0.838 -0.370 1.645 -0.543
H 3.170 -2.095 -0.347 -0.002 0.001 0.000
H 2.914 -3.283 -1.632 0.000 0.013 0.007
H 2.550 -1.579 -1.925 -0.003 -0.005 0.004
H 0.450 -2.893 -1.495 0.008 0.004 0.008
H 1.095 -3.391 0.071 0.000 0.002 -0.003
H 0.106 -0.739 -0.674 0.001 0.011 -0.012
H 0.508 0.415 2.523 0.005 0.008 0.021
H -2.023 -0.501 0.251 0.000 0.007 0.000
H -3.428 1.081 -1.039 0.011 0.048 -0.004
H -0.877 4.308 0.129 0.831 3.720 -0.075
H 0.575 2.715 1.356 0.074 -0.120 0.070

COc1ccc(C=C=CBr)cc1:

Energy above the relaxed shape: 3.456 eV

21
positions, forces
C 1.024 -3.086 -2.284 -1.637 -4.139 3.312
O 1.217 -2.633 -0.869 0.435 -0.536 -1.954
C 0.694 -1.408 -0.575 -0.349 -1.972 -4.800
C 0.960 -0.922 0.615 1.454 3.666 7.691
C 0.426 0.392 1.138 -2.967 -6.837 -13.519
C -0.548 1.008 0.171 3.440 -0.018 6.649
C -1.146 2.311 0.696 0.541 -2.949 -4.759
C -0.917 2.759 1.870 -0.968 -1.497 -4.529
C -0.787 3.424 2.879 2.289 3.784 7.000
Br -1.915 3.003 4.398 0.006 0.315 -0.061
C -0.695 0.382 -0.993 -2.154 1.332 -5.251
C -0.042 -0.732 -1.560 -0.771 0.583 2.675
H 1.397 -2.470 -3.045 0.527 1.106 -0.675
H -0.114 -3.343 -2.384 2.039 0.734 -0.193
H 1.551 -4.139 -2.276 -0.857 2.277 -0.166
H 1.657 -1.519 1.362 -1.523 1.141 -1.851
H 0.581 0.745 1.963 1.988 3.606 9.010
H -1.551 2.780 -0.213 -0.605 0.760 1.186
H 0.091 4.090 3.192 -1.544 -1.032 -0.662
H -1.375 0.953 -1.700 0.598 -0.829 0.633
H -0.299 -1.174 -2.517 0.057 0.504 0.265

N#C[C@H](CC=O)Cc1ccc([N+](=O)[O-])cc1:

Energy above the relaxed shape: 4.865 eV

26
positions, forces
N -2.135 -2.426 -1.852 0.464 2.810 -0.148
C -1.974 -1.253 -1.806 -0.567 -2.597 0.778
C -1.803 0.191 -1.507 -1.113 -0.646 0.420
C -0.566 0.642 -2.228 -4.844 3.303 -2.606
C -0.549 2.212 -2.338 -0.907 -4.552 3.372
O -1.278 2.859 -1.656 -1.563 1.566 -0.146
C -1.683 0.425 0.056 -4.422 -4.032 0.307
C -0.515 -0.123 0.801 1.548 4.228 -1.770
C -0.338 -1.440 1.029 4.560 2.997 1.637
C 0.910 -1.873 1.541 1.497 7.691 -0.421
C 1.901 -0.773 1.759 -1.377 -3.036 1.054
N 3.234 -1.245 2.378 -0.475 1.738 1.009
O 3.974 -0.226 2.671 -1.030 -3.484 -0.604
O 3.407 -2.466 2.665 -0.004 3.296 -0.918
C 1.593 0.689 1.649 10.094 -4.643 3.685
C 0.600 0.986 1.004 -11.827 1.924 -4.402
H -2.759 0.683 -1.955 1.738 -0.460 1.081
H 0.276 0.258 -1.876 3.828 -1.321 1.753
H -0.703 0.284 -3.216 0.338 -0.457 -1.304
H 0.379 2.494 -2.567 3.612 2.241 -2.181
H -2.744 -0.085 0.544 2.829 1.218 -1.304
H -1.854 1.424 0.183 0.027 2.602 0.534
H -0.983 -2.102 0.730 -3.827 -3.479 -1.283
H 1.054 -2.834 1.743 1.226 -3.702 0.798
H 2.405 1.407 1.814 -0.285 -0.548 0.415
H 0.308 2.117 0.794 0.480 -2.658 0.239

CC(=O)C[C@H](O)[C@@H](O)C[C@H]1CO1:

Energy above the relaxed shape: 0.445 eV

26
positions, forces
C -0.409 3.953 -1.907 1.800 -1.882 0.495
C -0.959 2.705 -1.235 1.907 0.561 -0.181
O -2.128 2.539 -1.085 -2.064 -0.313 0.223
C 0.056 1.708 -0.718 -0.246 -0.337 0.675
C -0.585 0.407 -0.209 0.405 -0.225 0.989
O -1.494 0.653 0.877 0.400 -0.119 -0.556
C 0.479 -0.513 0.417 -0.650 -1.103 -0.551
O 1.070 0.082 1.528 -1.418 1.280 1.746
C -0.115 -1.916 0.801 -0.321 0.982 -0.799
C 0.955 -2.858 1.241 -0.400 0.102 -0.242
C 0.884 -4.272 0.875 3.253 -0.132 3.002
O 1.778 -3.397 0.207 0.122 0.351 -0.557
H 0.248 4.437 -1.173 -0.053 0.015 -0.294
H 0.233 3.594 -2.753 -0.633 0.688 0.528
H -1.199 4.585 -2.167 -1.020 0.924 -0.693
H 0.746 1.443 -1.514 0.289 0.194 -0.038
H 0.614 2.178 0.128 -0.226 -0.325 -0.711
H -1.078 -0.152 -1.012 -0.061 0.247 -0.025
H -2.150 1.237 0.500 -0.414 0.320 -0.007
H 1.264 -0.679 -0.330 0.013 0.007 0.169
H 0.298 0.451 2.083 1.729 -0.857 -1.265
H -0.591 -2.330 -0.111 0.053 0.124 0.503
H -0.885 -1.778 1.590 0.434 -0.111 -0.459
H 1.511 -2.535 2.100 0.168 -0.147 0.391
H 0.122 -4.651 0.322 -2.162 -0.914 -1.496
H 1.438 -4.990 1.550 -0.906 0.672 -0.846

CC(=O)CN(CF)C(=O)O:

Energy above the relaxed shape: 0.252 eV

18
positions, forces
C 2.805 0.393 -0.041 0.022 0.005 -0.010
C 1.397 0.183 0.439 0.018 0.007 -0.018
O 1.128 -0.150 1.569 -0.006 -0.008 0.030
C 0.304 0.415 -0.595 -0.030 0.074 0.027
N -0.988 -0.035 -0.146 0.559 0.298 -0.155
C -1.756 0.819 0.686 0.039 -0.002 0.006
F -2.443 1.752 -0.083 -0.019 0.022 -0.014
C -1.323 -1.328 -0.420 0.656 1.189 0.063
O -0.624 -2.093 -1.043 -0.323 -0.222 0.093
O -2.519 -1.574 0.097 -1.128 -4.641 -1.016
H 3.083 -0.449 -0.677 -0.003 0.014 0.007
H 3.483 0.447 0.804 -0.011 -0.003 -0.015
H 2.879 1.297 -0.647 0.001 -0.012 0.010
H 0.255 1.484 -0.817 0.024 -0.010 -0.001
H 0.565 -0.099 -1.518 0.009 -0.003 -0.004
H -1.099 1.375 1.348 0.020 0.027 -0.002
H -2.484 0.246 1.244 0.038 0.068 0.013
H -2.652 -2.589 -0.174 0.135 3.194 0.987

NCCC(=O)NCS:

Energy above the relaxed shape: 1.303 eV

18
positions, forces
N -0.736 -0.556 1.995 3.238 -5.832 -5.904
C 0.690 -0.523 1.733 0.617 3.369 3.623
C 1.113 0.619 0.884 0.091 1.467 -2.975
C 0.745 0.446 -0.647 0.539 0.410 -0.603
O 1.376 0.984 -1.587 -1.075 -0.814 1.975
N -0.314 -0.394 -0.887 -1.378 0.138 2.425
C -0.859 -0.457 -2.212 -0.744 1.202 1.375
S -1.789 1.046 -2.777 0.695 -0.201 0.266
H -1.021 0.177 2.387 -2.762 7.557 3.875
H -0.908 -1.302 2.565 -0.830 -2.303 1.643
H 1.255 -0.332 2.700 -0.549 -0.239 -0.596
H 1.096 -1.396 1.434 0.638 -3.039 -1.460
H 0.639 1.578 1.202 0.238 -0.656 -0.111
H 2.204 0.831 0.826 -0.678 -0.445 0.494
H -0.961 -0.621 -0.024 1.723 0.687 -2.094
H -1.504 -1.289 -2.256 -0.885 -0.784 -0.241
H -0.054 -0.586 -2.840 1.567 -0.254 -1.667
H -0.668 1.814 -2.781 -0.444 -0.262 -0.026

CC(=O)Nc1cccnc1P(C)(C)=O:

Energy above the relaxed shape: 2.661 eV

27
positions, forces
C 0.652 1.980 3.323 0.017 -0.008 -0.006
C -0.507 1.581 2.444 -0.025 0.000 0.002
O -1.651 1.929 2.672 -0.013 -0.018 -0.039
N -0.131 0.823 1.366 0.202 -0.184 -0.246
C -0.939 0.346 0.338 -2.479 0.931 0.766
C -2.323 0.564 0.270 1.680 0.386 1.161
C -3.024 0.041 -0.802 1.116 -1.448 -2.039
C -2.354 -0.683 -1.783 2.037 -0.386 -0.012
N -0.650 -0.963 -1.721 -10.354 -1.444 -5.526
C -0.351 -0.398 -0.702 5.477 2.099 5.102
P 1.424 -0.771 -0.796 1.135 0.385 0.991
C 1.938 -0.124 -2.387 0.045 -0.009 -0.139
C 1.509 -2.556 -0.952 0.013 -0.131 -0.083
O 2.189 -0.226 0.358 0.429 -0.019 0.099
H 1.437 1.228 3.333 0.004 0.003 -0.002
H 1.076 2.909 2.942 -0.004 0.001 0.005
H 0.283 2.155 4.328 -0.004 -0.004 -0.007
H 0.855 0.582 1.273 0.086 -0.029 -0.023
H -2.809 1.128 1.048 0.031 -0.007 -0.004
H -4.090 0.195 -0.878 -0.020 -0.087 -0.144
H -2.882 -1.100 -2.629 0.381 -0.108 -0.056
H 2.973 -0.415 -2.568 -0.002 0.027 0.039
H 1.296 -0.513 -3.174 0.107 0.036 0.010
H 1.873 0.962 -2.362 0.020 0.029 0.008
H 2.545 -2.842 -1.135 0.000 0.018 0.042
H 0.877 -2.892 -1.772 0.111 -0.025 0.070
H 1.174 -3.008 -0.021 0.011 -0.010 0.034

CS(=O)(=O)c1ccc(-c2ccco2)[nH]1:

Energy above the relaxed shape: 6.798 eV

23
positions, forces
C -1.839 -0.169 3.457 0.463 0.466 -4.125
S -0.796 -1.542 2.597 -4.818 11.424 -3.805
O -1.488 -2.653 2.694 -5.280 -9.756 1.046
O 0.461 -1.341 2.992 8.696 0.534 3.019
C -0.836 -0.938 0.933 -6.332 -4.234 1.158
C -1.865 -1.201 -0.060 5.454 3.291 0.337
C -1.207 -0.475 -1.320 -14.071 -6.296 -2.295
C -0.135 -0.214 -0.886 17.415 8.403 2.204
C 1.078 0.684 -1.698 -9.784 -5.806 0.911
C 1.174 0.959 -2.939 -0.295 1.902 -6.421
C 2.447 1.618 -3.058 -1.719 2.765 -9.340
C 3.006 1.585 -1.934 3.010 0.404 4.485
O 2.085 0.970 -1.113 8.325 1.703 7.873
N 0.166 -0.284 0.502 2.354 1.317 -3.433
H -1.692 -0.497 4.416 -0.403 -0.301 2.652
H -1.399 0.854 3.259 -0.093 -1.329 0.333
H -2.881 -0.127 3.014 1.172 -0.573 0.935
H -2.684 -1.767 0.178 -2.081 -1.057 -0.092
H -1.668 -0.509 -2.340 0.863 0.371 1.329
H 0.523 0.877 -3.792 -0.367 -0.260 0.330
H 2.786 2.300 -4.062 -0.760 -2.468 3.050
H 3.996 1.968 -1.623 -1.225 -0.605 0.517
H 1.075 -0.250 0.971 -0.524 0.104 -0.667